Reaction enthalpies from bond strengths (computed, gas phase, 298.15 K, bond dissociation enthalpies in kcal/mol, from a machine-learned potential, ±0.5 kcal/mol)

O=C(C=CO)CS + hydrogen chloride, Cl → O=C(C=CO)CCl + hydrogen sulfide, S: ΔH 4.2 kcal/mol
  broken: C-S in O=C(C=CO)CS 67.6, Cl-H in hydrogen chloride, Cl 103.0
  formed: C-Cl in O=C(C=CO)CCl 75.5, S-H in hydrogen sulfide, S 90.9

B(CCc1ccccc1)c1cccs1 + chloromethane, CCl → methane, C + Clc1cccc(CCBc2cccs2)c1: ΔH -5.9 kcal/mol
  broken: H-C in B(CCc1ccccc1)c1cccs1 112.4, C-Cl in chloromethane, CCl 83.6
  formed: H-C in methane, C 104.7, C-Cl in Clc1cccc(CCBc2cccs2)c1 97.2